Conformers, calculated (gas phase, atoms numbered as in the SMILES, hydrogens last, from a machine-learned potential, ±0.4 kJ/mol)

**NN(C#Cc1nnns1)/C=C/S**

conformer  shape                                                       relative energy (kJ/mol)
1          H13-N1-N2-C3 57°; N1-N2-C10-C11 175°; C10-C11-S12-H17 125°  0.00
2          H13-N1-N2-C3 58°; N1-N2-C10-C11 -2°; C10-C11-S12-H17 -126°  0.83
3          H13-N1-N2-C3 57°; N1-N2-C10-C11 -1°; C10-C11-S12-H17 0°     4.99
4          H13-N1-N2-C3 55°; N1-N2-C10-C11 162°; C10-C11-S12-H17 -1°   5.03
5          H13-N1-N2-C3 -133°; N1-N2-C10-C11 153°; C10-C11-S12-H17 0°  12.29

**NN(C#Cc1nnns1)/C=C\S**

conformer  shape                                                         relative energy (kJ/mol)
1          H13-N1-N2-C3 -70°; N1-N2-C10-C11 -162°; C10-C11-S12-H17 165°  0.00
2          H13-N1-N2-C3 -77°; N1-N2-C10-C11 -158°; C10-C11-S12-H17 5°    3.00
3          H13-N1-N2-C3 -58°; N1-N2-C10-C11 -7°; C10-C11-S12-H17 2°      7.14
4          H13-N1-N2-C3 120°; N1-N2-C10-C11 0°; C10-C11-S12-H17 -176°    9.15

**O=Cc1cnc2cc(Cc3cocn3)cc(Cl)c2n1**

conformer  shape                                                   relative energy (kJ/mol)
1          O1-C2-C3-C4 0°; C7-C8-C9-C10 119°; C8-C9-C10-C11 -107°  0.00
2          O1-C2-C3-C4 1°; C7-C8-C9-C10 -110°; C8-C9-C10-C11 114°  0.26
3          O1-C2-C3-C4 0°; C7-C8-C9-C10 -106°; C8-C9-C10-C11 7°    0.73
4          O1-C2-C3-C4 1°; C7-C8-C9-C10 117°; C8-C9-C10-C11 114°   1.82
5          O1-C2-C3-C4 0°; C7-C8-C9-C10 101°; C8-C9-C10-C11 111°   2.30

**N#CCC(=O)NCc1ccccc1**

conformer  shape                                                                     relative energy (kJ/mol)
1          C2-C3-C4-O5 -178°; C3-C4-N6-C7 -178°; C4-N6-C7-C8 96°; N6-C7-C8-C9 111°   0.00
2          C2-C3-C4-O5 179°; C3-C4-N6-C7 176°; C4-N6-C7-C8 -87°; N6-C7-C8-C9 87°     0.22
3          C2-C3-C4-O5 174°; C3-C4-N6-C7 180°; C4-N6-C7-C8 -139°; N6-C7-C8-C9 61°    2.29
4          C2-C3-C4-O5 -178°; C3-C4-N6-C7 -180°; C4-N6-C7-C8 -179°; N6-C7-C8-C9 85°  2.77

**O/N=C/[C@@H]1Cc2ncnnc2CN1**

conformer  shape                                  relative energy (kJ/mol)
1          H14-O1-N2-C3 -180°; N2-C3-C4-C5 -121°  0.00
2          H14-O1-N2-C3 180°; N2-C3-C4-C5 1°      0.81
3          H14-O1-N2-C3 178°; N2-C3-C4-C5 134°    1.49
4          H14-O1-N2-C3 -180°; N2-C3-C4-C5 0°     2.23

**O/N=C\[C@@H]1Cc2ncnnc2CN1**

conformer  shape                                                                 relative energy (kJ/mol)
1          H14-O1-N2-C3 -179°; N2-C3-C4-C5 -81°                                  0.00
2          H14-O1-N2-C3 -178°; N2-C3-C4-C5 -73°                                  2.26
3          H14-O1-N2-C3 179°; N2-C3-C4-C5 69°; hydrogen bond N13-H···O1 2.20 Å   6.11
4          H14-O1-N2-C3 -20°; N2-C3-C4-C5 172°; hydrogen bond O1-H···N13 1.85 Å  13.04
5          H14-O1-N2-C3 14°; N2-C3-C4-C5 74°; hydrogen bond O1-H···N13 1.86 Å    14.59